Bond lengths and angles of C#C/C=C\CO[C@H](C=C)[C@H]1CO1, calculated (gas phase, atoms numbered as in the SMILES, hydrogens last)

bond	length (Å)
C1#C2	1.208
C2-C3	1.427
C3=C4	1.341
C4-C5	1.496
C5-O6	1.427
O6-C7	1.415
C7-C8	1.499
C8=C9	1.330
C7-C10	1.507
C10-C11	1.461
C11-O12	1.430
O12-C10	1.430
C1-H13	1.061
C3-H14	1.082
C4-H15	1.083
C5-H16	1.090
C5-H17	1.089
C7-H18	1.098
C8-H19	1.084
C9-H20	1.080
C9-H21	1.079
C10-H22	1.085
C11-H23	1.082
C11-H24	1.084

angle	value (degrees)
C1-C2-C3	178.9
C2-C3-C4	123.8
C3-C4-C5	124.8
C4-C5-O6	110.4
C5-O6-C7	112.8
O6-C7-C8	109.8
O6-C7-C10	110.2
C8-C7-C10	109.7
C7-C8-C9	124.5
C7-C10-C11	120.9
C7-C10-O12	116.7
C11-C10-O12	59.3
C10-C11-O12	59.3
C11-O12-C10	61.4